## Bonds broken and formed (calculated, gas phase, 298.15 K, bond dissociation enthalpies in kJ/mol, ±1.8 kJ/mol)

C#CC=CN + chlorine, ClCl -> chloroacetylene, C#CCl + NC=CCl: ΔH -28 kJ/mol
  broken: C-C in C#CC=CN 600, Cl-Cl in chlorine, ClCl 242
  formed: C-Cl in chloroacetylene, C#CCl 459, C-Cl in NC=CCl 411